# Interaction energies of O=C(O)OCCl and CC, C···C (computed, gas phase, molecules kept rigid in the shapes that they have in contact, zero with the same shapes far apart, machine-learned potential, ±0.4 kJ/mol)

| distance (Å) | energy (kJ/mol) |
| --- | --- |
| 3.19 | -4 |
| 3.39 | -9 |
| 3.59 | -10 |
| 3.79 | -10 |
| 3.99 | -8 |
| 4.29 | -6 |
| 4.59 | -5 |
| 5.09 | -3 |
| 5.59 | -1 |
| 6.59 | -1 |
| 7.59 | 0 |
| 9.59 | 0 |